Conformers (calculated, gas phase, atoms numbered as in the SMILES, hydrogens last, machine-learned potential, ±0.1 kcal/mol)

**CC(=O)O[C@H](CO)Cc1ccncc1**

conformer,shape,ΔE (kcal/mol)
1,C1-C2-O4-C5 180°; C2-O4-C5-C6 -158°; O4-C5-C6-O7 62°; C5-C6-O7-H21 -59°; O4-C5-C8-C9 -170°,0.00
2,C1-C2-O4-C5 -175°; C2-O4-C5-C6 -94°; O4-C5-C6-O7 -62°; C5-C6-O7-H21 61°; O4-C5-C8-C9 -64°,0.47
3,C1-C2-O4-C5 -179°; C2-O4-C5-C6 -155°; O4-C5-C6-O7 -70°; C5-C6-O7-H21 171°; O4-C5-C8-C9 -175°,0.87
4,C1-C2-O4-C5 -180°; C2-O4-C5-C6 -90°; O4-C5-C6-O7 55°; C5-C6-O7-H21 37°; O4-C5-C8-C9 -174°; hydrogen bond O7-H···O3 2.18 Å,0.89
5,C1-C2-O4-C5 -179°; C2-O4-C5-C6 -83°; O4-C5-C6-O7 -179°; C5-C6-O7-H21 -79°; O4-C5-C8-C9 64°,1.07

**C=C/C=C(/C(N)=O)C(=O)c1cccs1**

conformer,shape,ΔE (kcal/mol)
1,C1-C2-C3-C4 180°; C3-C4-C5-N6 -161°; C4-C5-N6-H19 16°; C3-C4-C8-O9 125°; C4-C8-C10-C11 -10°; hydrogen bond N6-H···O9 2.05 Å,0.00
2,C1-C2-C3-C4 -179°; C3-C4-C5-N6 -162°; C4-C5-N6-H19 16°; C3-C4-C8-O9 124°; C4-C8-C10-C11 171°; hydrogen bond N6-H···O9 2.06 Å,1.07

**C[S@](=O)[C@H](C=O)CCO**

conformer,shape,ΔE (kcal/mol)
1,C1-S2-C4-C5 179°; S2-C4-C5-O6 -145°; S2-C4-C7-C8 57°; C4-C7-C8-O9 -76°; C7-C8-O9-H19 79°; hydrogen bond O9-H···O3 1.84 Å,0.00
2,C1-S2-C4-C5 -92°; S2-C4-C5-O6 83°; S2-C4-C7-C8 -99°; C4-C7-C8-O9 45°; C7-C8-O9-H19 40°; hydrogen bond O9-H···O3 1.88 Å,0.61
3,C1-S2-C4-C5 61°; S2-C4-C5-O6 -116°; S2-C4-C7-C8 -151°; C4-C7-C8-O9 -50°; C7-C8-O9-H19 -50°,1.51
4,C1-S2-C4-C5 -76°; S2-C4-C5-O6 20°; S2-C4-C7-C8 61°; C4-C7-C8-O9 59°; C7-C8-O9-H19 -163°,1.61

**C[S@](=O)[C@@H](C=O)CCO**

conformer,shape,ΔE (kcal/mol)
1,C1-S2-C4-C5 -79°; S2-C4-C5-O6 19°; S2-C4-C7-C8 62°; C4-C7-C8-O9 -76°; C7-C8-O9-H19 74°; hydrogen bond O9-H···O3 1.78 Å,0.00
2,C1-S2-C4-C5 64°; S2-C4-C5-O6 -86°; S2-C4-C7-C8 -43°; C4-C7-C8-O9 -53°; C7-C8-O9-H19 86°; hydrogen bond O9-H···O3 1.92 Å,0.61
3,C1-S2-C4-C5 -74°; S2-C4-C5-O6 -78°; S2-C4-C7-C8 58°; C4-C7-C8-O9 -78°; C7-C8-O9-H19 77°; hydrogen bond O9-H···O3 1.80 Å,1.69
4,C1-S2-C4-C5 -71°; S2-C4-C5-O6 100°; S2-C4-C7-C8 153°; C4-C7-C8-O9 52°; C7-C8-O9-H19 59°,2.05
5,C1-S2-C4-C5 56°; S2-C4-C5-O6 -104°; S2-C4-C7-C8 62°; C4-C7-C8-O9 56°; C7-C8-O9-H19 -179°,2.77

**CC(C)(CC(N)=O)c1[nH]nnc1OC[C@H]1CCc2cscc2S1**

conformer,shape,ΔE (kcal/mol)
1,C1-C2-C4-C5 -166°; C2-C4-C5-N6 117°; C4-C5-N6-H32 -174°; C1-C2-C8-N9 -151°; N11-C12-O13-C14 -23°,0.00
2,C1-C2-C4-C5 -169°; C2-C4-C5-N6 105°; C4-C5-N6-H32 -179°; C1-C2-C8-N9 -138°; N11-C12-O13-C14 11°; hydrogen bond N9-H···O7 1.84 Å,1.61
3,C1-C2-C4-C5 170°; C2-C4-C5-N6 -103°; C4-C5-N6-H32 179°; C1-C2-C8-N9 134°; N11-C12-O13-C14 7°; hydrogen bond N9-H···O7 1.86 Å,1.70
4,C1-C2-C4-C5 -42°; C2-C4-C5-N6 121°; C4-C5-N6-H32 177°; C1-C2-C8-N9 78°; N11-C12-O13-C14 -1°; hydrogen bond N9-H···O7 1.83 Å,3.02
5,C1-C2-C4-C5 167°; C2-C4-C5-N6 -107°; C4-C5-N6-H32 2°; C1-C2-C8-N9 142°; N11-C12-O13-C14 -16°; hydrogen bond N9-H···O7 1.83 Å,4.24

**Clc1cc(-c2ccco2)n[nH]1**

conformer,shape,ΔE (kcal/mol)
1,C3-C4-C5-C6 179°,0.00
2,C3-C4-C5-C6 0°,1.47